Conformers, calculated (gas phase, atoms numbered as in the SMILES, hydrogens last, from a machine-learned potential, ±0.004 eV)

CS[C@H]1CCC[C@H](Br)N1C[C@@]1(Br)Cc2c(C(F)(F)F)cc(C)cc21:

| conformer | shape | ΔE (eV) |
| --- | --- | --- |
| 1 | C1-S2-C3-C4 -66°; C7-N9-C10-C11 55°; N9-C10-C11-Br12 48°; C14-C15-C16-F17 33°; S2 on C3 equatorial; Br8 on C7 axial; C10 on N9 equatorial | 0.000 |
| 2 | C1-S2-C3-C4 134°; C7-N9-C10-C11 96°; N9-C10-C11-Br12 -69°; C14-C15-C16-F17 -26°; S2 on C3 equatorial; Br8 on C7 axial; C10 on N9 equatorial | 0.066 |
| 3 | C1-S2-C3-C4 135°; C7-N9-C10-C11 100°; N9-C10-C11-Br12 179°; C14-C15-C16-F17 -37°; S2 on C3 equatorial; Br8 on C7 axial; C10 on N9 equatorial | 0.074 |
| 4 | C1-S2-C3-C4 136°; C7-N9-C10-C11 100°; N9-C10-C11-Br12 178°; C14-C15-C16-F17 -46°; S2 on C3 equatorial; Br8 on C7 axial; C10 on N9 equatorial | 0.075 |
| 5 | C1-S2-C3-C4 -74°; C7-N9-C10-C11 66°; N9-C10-C11-Br12 148°; C14-C15-C16-F17 -130°; S2 on C3 equatorial; Br8 on C7 axial; C10 on N9 equatorial | 0.096 |

CS[C@H]1CCC[C@@H](Br)N1C[C@]1(Br)Cc2c(C(F)(F)F)cc(C)cc21:

| conformer | shape | ΔE (eV) |
| --- | --- | --- |
| 1 | C1-S2-C3-C4 84°; C7-N9-C10-C11 -114°; N9-C10-C11-Br12 177°; C14-C15-C16-F17 -5°; S2 on C3 axial; Br8 on C7 axial; C10 on N9 equatorial | 0.000 |
| 2 | C1-S2-C3-C4 79°; C7-N9-C10-C11 -156°; N9-C10-C11-Br12 48°; C14-C15-C16-F17 179°; S2 on C3 axial; Br8 on C7 axial; C10 on N9 equatorial | 0.013 |
| 3 | C1-S2-C3-C4 85°; C7-N9-C10-C11 -108°; N9-C10-C11-Br12 61°; C14-C15-C16-F17 176°; S2 on C3 axial; Br8 on C7 axial; C10 on N9 equatorial | 0.052 |
| 4 | C1-S2-C3-C4 -175°; C7-N9-C10-C11 -103°; N9-C10-C11-Br12 177°; C14-C15-C16-F17 -69°; S2 on C3 axial; Br8 on C7 axial; C10 on N9 equatorial | 0.087 |
| 5 | C1-S2-C3-C4 -176°; C7-N9-C10-C11 -98°; N9-C10-C11-Br12 63°; C14-C15-C16-F17 -92°; S2 on C3 axial; Br8 on C7 axial; C10 on N9 equatorial | 0.165 |

CC(=O)N(S)C(=O)O:

| conformer | shape | ΔE (eV) |
| --- | --- | --- |
| 1 | C1-C2-N4-S5 0°; C2-N4-S5-H12 180°; C2-N4-C6-O7 180°; N4-C6-O8-H13 0°; hydrogen bond O8-H···O3 1.59 Å | 0.000 |
| 2 | C1-C2-N4-S5 180°; C2-N4-S5-H12 0°; C2-N4-C6-O7 1°; N4-C6-O8-H13 -180° | 0.119 |
| 3 | C1-C2-N4-S5 180°; C2-N4-S5-H12 0°; C2-N4-C6-O7 180°; N4-C6-O8-H13 180° | 0.196 |
| 4 | C1-C2-N4-S5 -180°; C2-N4-S5-H12 -180°; C2-N4-C6-O7 0°; N4-C6-O8-H13 -180° | 0.201 |

13
CC(=O)N(S)C(=O)O conformer 1, 0.000 eV
C -1.0751 0.5971 -1.5323
C 0.0926 0.5786 -0.5956
O 1.0404 1.3459 -0.7340
N 0.0491 -0.3418 0.4300
S -1.3207 -1.4049 0.5622
C 1.0754 -0.4910 1.4205
O 0.9664 -1.3146 2.2877
O 2.0969 0.3211 1.2944
H -0.9032 1.3740 -2.2684
H -1.9971 0.7951 -0.9868
H -1.1811 -0.3686 -2.0257
H -0.7890 -1.9887 1.6476
H 1.9452 0.8979 0.5003

13
CC(=O)N(S)C(=O)O conformer 2, 0.119 eV
C 0.4880 -0.1806 1.7467
C -0.6387 -0.3979 0.7811
O -1.7017 -0.8622 1.1312
N -0.4601 -0.0553 -0.5749
S -1.7907 -0.3333 -1.6679
C 0.7013 0.4910 -1.0943
O 1.7109 0.7362 -0.4874
O 0.5529 0.7212 -2.4100
H 1.3690 -0.7419 1.4491
H 0.7783 0.8656 1.7791
H 0.1293 -0.5114 2.7153
H -2.5293 -0.8262 -0.6614
H 1.3907 1.0949 -2.7067

13
CC(=O)N(S)C(=O)O conformer 3, 0.196 eV
C -0.2353 1.5340 0.6758
C 0.2051 0.8364 -0.5800
O 0.5467 1.4648 -1.5581
N 0.2281 -0.5709 -0.6369
S 0.7454 -1.3372 -2.1150
C -0.1142 -1.5062 0.3246
O -0.0404 -2.6903 0.1235
O -0.5320 -0.9794 1.4872
H -0.1564 2.5961 0.4737
H -1.2582 1.2743 0.9312
H 0.3937 1.2627 1.5182
H 0.9506 -0.1414 -2.6855
H -0.7332 -1.7429 2.0413

13
CC(=O)N(S)C(=O)O conformer 4, 0.201 eV
C 0.0065 -1.7344 -0.8995
C -0.1686 -0.2785 -1.2033
O -0.3819 0.1422 -2.3175
N -0.0905 0.6774 -0.1707
S -0.3349 2.2886 -0.8088
C 0.1555 0.3779 1.1545
O 0.3401 -0.7258 1.6004
O 0.1681 1.4834 1.9238
H -0.1076 -2.2617 -1.8404
H -0.7299 -2.0720 -0.1758
H 0.9844 -1.9249 -0.4663
H -0.1898 2.8616 0.3873
H 0.3486 1.1662 2.8162

OCc1c[nH]nn1:

| conformer | shape | ΔE (eV) |
| --- | --- | --- |
| 1 | H8-O1-C2-C3 -57°; O1-C2-C3-C4 -102° | 0.000 |
| 2 | H8-O1-C2-C3 180°; O1-C2-C3-C4 1° | 0.029 |

12
OCc1c[nH]nn1 conformer 1, 0.000 eV
O -1.6241 -0.3087 -1.7121
C -0.6759 -1.0310 -0.9417
C -0.0300 -0.1798 0.0954
C 1.2033 0.4174 0.1337
N 1.1954 1.1052 1.2954
N 0.0338 0.9598 1.9478
N -0.7104 0.1790 1.2225
H -2.2686 0.0564 -1.1009
H -1.1458 -1.8887 -0.4562
H 0.0676 -1.4001 -1.6436
H 2.0396 0.4137 -0.5396
H 1.9152 1.6768 1.6994

12
OCc1c[nH]nn1 conformer 2, 0.029 eV
O 1.0082 -0.3548 -1.8228
C -0.1643 0.3420 -1.4297
C -0.2998 0.1840 0.0423
C 0.5171 -0.4744 0.9214
N -0.0887 -0.2883 2.1154
N -1.2082 0.4355 1.9967
N -1.3394 0.7250 0.7337
H 1.1056 -0.2666 -2.7714
H -0.0952 1.4037 -1.6777
H -1.0506 -0.0634 -1.9228
H 1.4271 -1.0273 0.7920
H 0.1884 -0.6155 3.0230